Electron affinities of radicals, computed (isolated molecules, 298.15 K, ±0.5 kcal/mol)

{"radical": "C=CC(=C)[N]C(C)=O", "anion": "C=CC(=C)[N-]C(C)=O", "electron_affinity_kcal_per_mol": 58.9}
{"radical": "[CH2]C(=O)NC(=C)C=C", "anion": "C=CC(=C)NC([CH2-])=O", "electron_affinity_kcal_per_mol": 41.4}
{"radical": "[C]#CC(=C)COC=C", "anion": "[C-]#CC(=C)COC=C", "electron_affinity_kcal_per_mol": 75.2}